# Conformers, calculated (isolated molecules, atoms numbered as in the SMILES, hydrogens last, from a machine-learned potential, ±0.4 kJ/mol)

## N#Cc1ccc(/N=C/C=C\C=O)cc1

| conformer | shape | relative energy (kJ/mol) |
| --- | --- | --- |
| 1 | C5-C6-N7-C8 143°; N7-C8-C9-C10 -176°; C9-C10-C11-O12 9° | 0.0 |
| 2 | C5-C6-N7-C8 -139°; N7-C8-C9-C10 25°; C9-C10-C11-O12 -173° | 10.0 |

## N#Cc1ccc(/N=C/C=C/CO)cc1

| conformer | shape | relative energy (kJ/mol) |
| --- | --- | --- |
| 1 | C5-C6-N7-C8 -46°; N7-C8-C9-C10 179°; C9-C10-C11-O12 -131°; C10-C11-O12-H22 -171° | 0.0 |
| 2 | C5-C6-N7-C8 -94°; N7-C8-C9-C10 -179°; C9-C10-C11-O12 -3°; C10-C11-O12-H22 -67° | 1.2 |
| 3 | C5-C6-N7-C8 -91°; N7-C8-C9-C10 180°; C9-C10-C11-O12 0°; C10-C11-O12-H22 180° | 1.8 |
| 4 | C5-C6-N7-C8 -47°; N7-C8-C9-C10 178°; C9-C10-C11-O12 -122°; C10-C11-O12-H22 -72° | 2.3 |
| 5 | C5-C6-N7-C8 138°; N7-C8-C9-C10 -3°; C9-C10-C11-O12 0°; C10-C11-O12-H22 179° | 5.6 |

## N#Cc1ccc(/N=C\C=C/CO)cc1

| conformer | shape | relative energy (kJ/mol) |
| --- | --- | --- |
| 1 | C5-C6-N7-C8 -92°; N7-C8-C9-C10 180°; C9-C10-C11-O12 -126°; C10-C11-O12-H22 63° | 0.0 |
| 2 | C5-C6-N7-C8 -81°; N7-C8-C9-C10 179°; C9-C10-C11-O12 -1°; C10-C11-O12-H22 -178° | 1.7 |
| 3 | C5-C6-N7-C8 -84°; N7-C8-C9-C10 -178°; C9-C10-C11-O12 -140°; C10-C11-O12-H22 -174° | 2.1 |
| 4 | C5-C6-N7-C8 -87°; N7-C8-C9-C10 -179°; C9-C10-C11-O12 21°; C10-C11-O12-H22 67° | 3.1 |
| 5 | C5-C6-N7-C8 -97°; N7-C8-C9-C10 -178°; C9-C10-C11-O12 -89°; C10-C11-O12-H22 -59° | 5.3 |